## Computed vibrations (gas phase, harmonic)

### COC(=O)[C@H]1CCC[C@@H]2CN[C@]21F, C9H14FNO2

Harmonic vibrations (cm^-1): 41, 91, 106, 154, 181, 195, 235, 264, 289, 321, 343, 365, 380, 461, 497, 524, 566, 671, 719, 755, 766, 801, 840, 862, 890, 927, 930, 960, 975, 1009, 1032, 1050, 1099, 1125, 1138, 1159, 1163, 1184, 1202, 1206, 1222, 1236, 1256, 1270, 1305, 1328, 1345, 1359, 1377, 1382, 1389, 1409, 1433, 1480, 1486, 1496, 1497, 1507, 1507, 1521, 1788, 3048, 3057, 3058, 3064, 3067, 3084, 3090, 3092, 3105, 3113, 3133, 3149, 3182, 3538
Zero-point energy: 144.2 kcal/mol
Entropy at 298.15 K (vibrations below 60 cm^-1 counted as 60): 445.6 J/(mol K)
Rotational constants (GHz): 1.237, 0.679, 0.571

### COC(=O)[C@H]1CCC[C@@H]2CN[C@@]21F, C9H14FNO2

Harmonic vibrations (cm^-1): 58, 73, 98, 151, 165, 175, 211, 250, 276, 308, 317, 367, 419, 454, 506, 525, 610, 628, 664, 748, 785, 808, 849, 894, 906, 949, 964, 983, 993, 1036, 1052, 1062, 1105, 1121, 1145, 1155, 1168, 1186, 1189, 1200, 1222, 1236, 1258, 1271, 1314, 1316, 1338, 1348, 1377, 1384, 1397, 1405, 1414, 1479, 1489, 1496, 1497, 1505, 1509, 1532, 1809, 3019, 3025, 3034, 3037, 3054, 3067, 3076, 3089, 3098, 3107, 3115, 3151, 3180, 3541
Zero-point energy: 144.0 kcal/mol
Entropy at 298.15 K (vibrations below 60 cm^-1 counted as 60): 451.4 J/(mol K)
Rotational constants (GHz): 1.375, 0.651, 0.527